Calculated bonds broken and formed (isolated molecules, 298.15 K, bond dissociation enthalpies in kcal/mol, ±0.6 kcal/mol):

C#CCC1C=CC(C#N)C=C1 + hydrogen chloride, Cl -> C#CCC1(Cl)C=CC(C#N)C=C1 + hydrogen, [H][H]
Broken: C-H in C#CCC1C=CC(C#N)C=C1 76.5, Cl-H in hydrogen chloride, Cl 103.0
Formed: C-Cl in C#CCC1(Cl)C=CC(C#N)C=C1 62.2, H-H in hydrogen, [H][H] 104.1
ΔH = 179.5 - 166.3 = 13.2 kcal/mol

CC(C)(C)CSC(=O)Cc1ccc(F)cc1 + hydrogen chloride, Cl -> CC(C)(C)CSC(=O)Cc1ccc(F)c(Cl)c1 + hydrogen, [H][H]
Broken: C-H in CC(C)(C)CSC(=O)Cc1ccc(F)cc1 115.2, Cl-H in hydrogen chloride, Cl 103.0
Formed: C-Cl in CC(C)(C)CSC(=O)Cc1ccc(F)c(Cl)c1 96.7, H-H in hydrogen, [H][H] 104.1
ΔH = 218.2 - 200.8 = 17.4 kcal/mol